# Computed conformers (isolated molecules, atoms numbered as in the SMILES, hydrogens last, ±0.1 kcal/mol)

## COC(=O)c1cccc(NC[N+](=O)[O-])c1

conformer,shape,ΔE (kcal/mol)
1,C1-O2-C3-O4 0°; O2-C3-C5-C6 0°; C8-C9-N10-C11 -11°; C9-N10-C11-N12 -66°; N10-C11-N12-O13 -27°,0.00
2,C1-O2-C3-O4 -1°; O2-C3-C5-C6 179°; C8-C9-N10-C11 168°; C9-N10-C11-N12 -66°; N10-C11-N12-O13 -26°,0.10
3,C1-O2-C3-O4 0°; O2-C3-C5-C6 -3°; C8-C9-N10-C11 167°; C9-N10-C11-N12 -67°; N10-C11-N12-O13 161°,0.10
4,C1-O2-C3-O4 0°; O2-C3-C5-C6 178°; C8-C9-N10-C11 -13°; C9-N10-C11-N12 -66°; N10-C11-N12-O13 -28°,0.25

## C#CN1CCNCC1

conformer,shape,ΔE (kcal/mol)
1,differs in other angles,0.00
2,differs in other angles,0.06
3,differs in other angles,5.67
4,differs in other angles,6.72
5,differs in other angles,6.88

## CC(=O)OC(=O)CCC(=O)C(F)(F)F

conformer,shape,ΔE (kcal/mol)
1,C1-C2-O4-C5 -41°; C2-O4-C5-O6 -14°; O4-C5-C7-C8 -162°; C5-C7-C8-C9 64°; C7-C8-C9-O10 3°,0.00
2,C1-C2-O4-C5 -74°; C2-O4-C5-O6 -4°; O4-C5-C7-C8 -165°; C5-C7-C8-C9 65°; C7-C8-C9-O10 4°,0.10
3,C1-C2-O4-C5 -170°; C2-O4-C5-O6 -152°; O4-C5-C7-C8 156°; C5-C7-C8-C9 -66°; C7-C8-C9-O10 -4°,0.44
4,C1-C2-O4-C5 -39°; C2-O4-C5-O6 -17°; O4-C5-C7-C8 -30°; C5-C7-C8-C9 -58°; C7-C8-C9-O10 6°,0.83
5,C1-C2-O4-C5 -35°; C2-O4-C5-O6 -9°; O4-C5-C7-C8 174°; C5-C7-C8-C9 -68°; C7-C8-C9-O10 -12°,1.02